**Calculated isomers of C7H6F3NO3 (gas phase, 298.15 K, machine-learned potential, ±1 kJ/mol)**

| isomer | relative enthalpy (kJ/mol) |
| --- | --- |
| CC#C/C=N\OC(=O)COC(F)(F)F | 0 |
| CC#C/C=N/OC(=O)COC(F)(F)F | 1 |